# Conformers of CN(/C=C/N)CC(C)(C)C, computed (gas phase, atoms numbered as in the SMILES, hydrogens last, machine-learned potential, ±0.1 kcal/mol)

conformer	shape	ΔE (kcal/mol)
1	C1-N2-C3-C4 8°; C3-C4-N5-H16 133°; C1-N2-C6-C7 -107°; N2-C6-C7-C8 59°	0.00
2	C1-N2-C3-C4 -6°; C3-C4-N5-H16 9°; C1-N2-C6-C7 108°; N2-C6-C7-C8 -179°	0.17
3	C1-N2-C3-C4 -151°; C3-C4-N5-H16 7°; C1-N2-C6-C7 -115°; N2-C6-C7-C8 -61°	0.98
4	C1-N2-C3-C4 154°; C3-C4-N5-H16 13°; C1-N2-C6-C7 114°; N2-C6-C7-C8 -60°	1.00